# Geometry and vibrations of C[S@](=O)/C=C\[C@H]1C[C@H]1C(=O)O, C7H10O3S (calculated, gas phase, Å, at the energy minimum)

Vibrational wavenumbers, cm⁻¹: 26, 36, 63, 133, 149, 195, 224, 240, 276, 314, 350, 378, 439, 521, 609, 633, 645, 674, 694, 731, 779, 827, 842, 884, 940, 953, 977, 997, 1002, 1082, 1094, 1118, 1139, 1166, 1168, 1219, 1278, 1318, 1328, 1344, 1427, 1454, 1455, 1471, 1493, 1673, 1799, 3046, 3149, 3151, 3156, 3161, 3173, 3213, 3229, 3250, 3772
Zero-point energy: 430 kJ/mol
Entropy at 298.15 K (vibrations below 60 cm^-1 counted as 60): 450.8 J/(mol K)
Rotational constants (GHz): 1.817, 0.481, 0.454

21
C[S@](=O)/C=C\[C@H]1C[C@H]1C(=O)O
C -1.2012 -2.0493 -2.5185
S 0.0262 -2.5186 -1.2879
O -0.7120 -2.7070 -0.0166
C 0.8761 -0.9626 -1.2965
C 1.0117 -0.0889 -0.2935
C 0.4231 -0.1767 1.0527
C 1.1079 0.5045 2.1947
C -0.1878 1.0752 1.6984
C -0.1454 2.3537 0.9630
O 0.8228 2.8354 0.4271
O -1.3530 2.9531 0.9418
H -0.7036 -1.7582 -3.4414
H -1.7884 -1.2293 -2.1119
H -1.8245 -2.9239 -2.6862
H 1.3895 -0.7960 -2.2370
H 1.6201 0.7865 -0.4878
H -0.1243 -1.0792 1.2678
H 1.0978 0.0148 3.1556
H 1.9874 1.0871 1.9620
H -1.0874 0.9059 2.2675
H -1.2350 3.7734 0.4465